## Computed vibrations (gas phase, harmonic)

### C#C/C(=C/B(O)O)c1nc(C#C)ns1, C8H5BN2O2S

Harmonic vibrations (cm^-1): 33, 69, 86, 105, 120, 142, 185, 201, 240, 285, 319, 386, 400, 430, 510, 519, 547, 564, 576, 598, 637, 662, 663, 678, 680, 692, 740, 745, 838, 860, 870, 921, 975, 1041, 1093, 1171, 1183, 1307, 1328, 1382, 1446, 1473, 1525, 1628, 2160, 2188, 3148, 3458, 3461, 3499, 3855
Zero-point energy: 314.8 kJ/mol
Entropy at 298.15 K (vibrations below 60 cm^-1 counted as 60): 479.3 J/(mol K)
Rotational constants (GHz): 0.726, 0.529, 0.306

### CC[C@@H]1CC[C@@H]2[C@@H](C[C@@H]1Cn1cccc1)C[C@@H]1C[C@@H]12, C18H27N

Harmonic vibrations (cm^-1): 30, 50, 53, 77, 89, 108, 149, 165, 181, 208, 219, 248, 266, 291, 316, 336, 353, 370, 405, 419, 486, 499, 558, 608, 622, 624, 636, 666, 698, 726, 731, 745, 772, 809, 830, 833, 839, 870, 872, 879, 888, 898, 913, 928, 954, 984, 987, 990, 1009, 1036, 1040, 1051, 1063, 1072, 1079, 1084, 1090, 1096, 1101, 1105, 1108, 1114, 1135, 1151, 1170, 1178, 1185, 1209, 1220, 1243, 1254, 1272, 1289, 1298, 1308, 1318, 1320, 1327, 1334, 1340, 1346, 1350, 1368, 1377, 1382, 1389, 1398, 1402, 1411, 1414, 1417, 1425, 1430, 1449, 1486, 1490, 1496, 1497, 1500, 1503, 1504, 1509, 1517, 1545, 1553, 2975, 2996, 3001, 3005, 3021, 3022, 3027, 3031, 3035, 3038, 3043, 3056, 3057, 3071, 3078, 3083, 3102, 3110, 3118, 3135, 3172, 3185, 3225, 3243, 3251, 3261, 3272
Zero-point energy: 1097.9 kJ/mol
Entropy at 298.15 K (vibrations below 60 cm^-1 counted as 60): 556.6 J/(mol K)
Rotational constants (GHz): 0.513, 0.258, 0.191

### CC[C@@H]1CC[C@@H]2[C@H](C[C@@H]1Cn1cccc1)C[C@@H]1C[C@@H]12, C18H27N

Harmonic vibrations (cm^-1): 32, 40, 68, 75, 91, 129, 153, 179, 192, 203, 243, 257, 261, 281, 309, 342, 371, 387, 399, 440, 482, 496, 536, 599, 614, 624, 631, 698, 702, 731, 735, 745, 776, 793, 826, 829, 834, 856, 879, 887, 889, 898, 919, 941, 945, 968, 983, 988, 1009, 1029, 1042, 1048, 1059, 1063, 1075, 1083, 1086, 1094, 1098, 1103, 1108, 1109, 1116, 1161, 1166, 1186, 1199, 1204, 1223, 1236, 1251, 1262, 1284, 1288, 1306, 1317, 1318, 1323, 1326, 1336, 1355, 1360, 1369, 1374, 1381, 1394, 1398, 1402, 1407, 1415, 1418, 1421, 1430, 1445, 1482, 1492, 1496, 1499, 1502, 1503, 1506, 1511, 1516, 1546, 1552, 2982, 3000, 3010, 3019, 3021, 3026, 3033, 3035, 3038, 3054, 3060, 3063, 3065, 3069, 3080, 3086, 3105, 3112, 3114, 3145, 3169, 3183, 3232, 3242, 3250, 3261, 3271
Zero-point energy: 1098.6 kJ/mol
Entropy at 298.15 K (vibrations below 60 cm^-1 counted as 60): 551.1 J/(mol K)
Rotational constants (GHz): 0.458, 0.328, 0.213

### CC[C@@H]1CC[C@@H]2[C@H](C[C@H]1Cn1cccc1)C[C@@H]1C[C@@H]12, C18H27N

Harmonic vibrations (cm^-1): 28, 41, 55, 63, 80, 106, 150, 165, 187, 207, 242, 261, 270, 299, 317, 341, 353, 377, 400, 430, 463, 491, 535, 599, 614, 624, 635, 699, 717, 732, 738, 748, 781, 793, 828, 832, 839, 864, 876, 880, 888, 893, 918, 936, 944, 979, 986, 990, 1013, 1024, 1033, 1043, 1060, 1071, 1080, 1084, 1090, 1098, 1099, 1104, 1109, 1114, 1116, 1149, 1174, 1185, 1193, 1201, 1214, 1223, 1251, 1262, 1284, 1300, 1304, 1314, 1319, 1324, 1332, 1336, 1350, 1355, 1367, 1375, 1384, 1387, 1393, 1400, 1402, 1412, 1416, 1422, 1429, 1447, 1485, 1492, 1494, 1497, 1503, 1506, 1507, 1510, 1519, 1546, 1552, 2979, 3003, 3010, 3015, 3022, 3026, 3034, 3037, 3039, 3042, 3051, 3060, 3064, 3071, 3077, 3082, 3108, 3110, 3117, 3146, 3170, 3184, 3233, 3241, 3250, 3260, 3270
Zero-point energy: 1097.9 kJ/mol
Entropy at 298.15 K (vibrations below 60 cm^-1 counted as 60): 557.3 J/(mol K)
Rotational constants (GHz): 0.461, 0.301, 0.205

### COC(=O)[C@@H](O)C(=O)COC(C)=O, C7H10O6

Harmonic vibrations (cm^-1): 38, 47, 57, 71, 98, 104, 121, 147, 195, 202, 238, 295, 317, 357, 415, 431, 478, 481, 534, 611, 622, 662, 737, 781, 855, 870, 925, 1008, 1019, 1044, 1074, 1104, 1145, 1184, 1187, 1221, 1239, 1277, 1306, 1311, 1339, 1403, 1419, 1430, 1469, 1480, 1482, 1487, 1498, 1506, 1784, 1791, 1807, 3068, 3073, 3086, 3087, 3144, 3148, 3163, 3184, 3192, 3703
Zero-point energy: 463.9 kJ/mol
Entropy at 298.15 K (vibrations below 60 cm^-1 counted as 60): 501.0 J/(mol K)
Rotational constants (GHz): 1.116, 0.643, 0.504

### O=C(CCc1ccccc1)OCC1CCC1, C14H18O2

Harmonic vibrations (cm^-1): 26, 36, 57, 72, 74, 76, 145, 164, 184, 256, 270, 319, 353, 378, 409, 426, 496, 544, 577, 606, 628, 659, 694, 710, 756, 760, 774, 782, 842, 858, 909, 911, 921, 938, 945, 968, 977, 987, 991, 1004, 1008, 1020, 1046, 1052, 1103, 1121, 1132, 1156, 1170, 1178, 1200, 1207, 1229, 1238, 1245, 1256, 1258, 1262, 1277, 1279, 1330, 1340, 1356, 1378, 1383, 1392, 1423, 1476, 1479, 1484, 1489, 1492, 1495, 1516, 1534, 1632, 1654, 1790, 3046, 3050, 3059, 3062, 3065, 3072, 3074, 3105, 3116, 3123, 3126, 3131, 3138, 3164, 3178, 3186, 3195, 3206
Zero-point energy: 769.5 kJ/mol
Entropy at 298.15 K (vibrations below 60 cm^-1 counted as 60): 515.3 J/(mol K)
Rotational constants (GHz): 0.669, 0.504, 0.355